Conformers, computed (isolated molecules, atoms numbered as in the SMILES, hydrogens last, from a machine-learned potential, ±0.004 eV)

N#C[C@@](N)(CCCO)C1CC1:

| conformer | shape | energy above the lowest (eV) |
| --- | --- | --- |
| 1 | C2-C3-N4-H12 54°; C2-C3-C5-C6 167°; C3-C5-C6-C7 68°; C5-C6-C7-O8 -76°; C6-C7-O8-H20 67°; hydrogen bond O8-H···N4 1.91 Å | 0.000 |
| 2 | C2-C3-N4-H12 -68°; C2-C3-C5-C6 -43°; C3-C5-C6-C7 -63°; C5-C6-C7-O8 71°; C6-C7-O8-H20 52°; hydrogen bond N4-H···O8 2.01 Å | 0.043 |
| 3 | C2-C3-N4-H12 -65°; C2-C3-C5-C6 175°; C3-C5-C6-C7 171°; C5-C6-C7-O8 177°; C6-C7-O8-H20 -180° | 0.145 |
| 4 | C2-C3-N4-H12 -47°; C2-C3-C5-C6 61°; C3-C5-C6-C7 -177°; C5-C6-C7-O8 179°; C6-C7-O8-H20 62° | 0.181 |
| 5 | C2-C3-N4-H12 -166°; C2-C3-C5-C6 -38°; C3-C5-C6-C7 -52°; C5-C6-C7-O8 -51°; C6-C7-O8-H20 81°; hydrogen bond O8-H···N4 2.08 Å | 0.186 |

N#C[C@@](N)(CCCO)[C@@H]1CO1:

| conformer | shape | energy above the lowest (eV) |
| --- | --- | --- |
| 1 | C2-C3-N4-H12 -62°; C2-C3-C5-C6 -42°; C3-C5-C6-C7 -65°; C5-C6-C7-O8 70°; C6-C7-O8-H20 53°; hydrogen bond N4-H···O8 1.99 Å | 0.000 |
| 2 | C2-C3-N4-H12 -57°; C2-C3-C5-C6 166°; C3-C5-C6-C7 67°; C5-C6-C7-O8 -77°; C6-C7-O8-H20 69°; hydrogen bond O8-H···N4 1.93 Å | 0.007 |
| 3 | C2-C3-N4-H12 -52°; C2-C3-C5-C6 57°; C3-C5-C6-C7 180°; C5-C6-C7-O8 61°; C6-C7-O8-H20 178° | 0.066 |
| 4 | C2-C3-N4-H12 55°; C2-C3-C5-C6 -62°; C3-C5-C6-C7 175°; C5-C6-C7-O8 64°; C6-C7-O8-H20 -76° | 0.076 |
| 5 | C2-C3-N4-H12 60°; C2-C3-C5-C6 -62°; C3-C5-C6-C7 176°; C5-C6-C7-O8 -179°; C6-C7-O8-H20 -65° | 0.109 |

N#C[C@@](N)(CCCO)[C@H]1CO1:

| conformer | shape | energy above the lowest (eV) |
| --- | --- | --- |
| 1 | C2-C3-N4-H12 55°; C2-C3-C5-C6 -63°; C3-C5-C6-C7 173°; C5-C6-C7-O8 -60°; C6-C7-O8-H20 -67° | 0.000 |
| 2 | C2-C3-N4-H12 -154°; C2-C3-C5-C6 -42°; C3-C5-C6-C7 -53°; C5-C6-C7-O8 -52°; C6-C7-O8-H20 79°; hydrogen bond N4-H···O11 2.26 Å; hydrogen bond O8-H···N4 2.08 Å | 0.014 |
| 3 | C2-C3-N4-H12 -63°; C2-C3-C5-C6 -63°; C3-C5-C6-C7 176°; C5-C6-C7-O8 177°; C6-C7-O8-H20 65° | 0.030 |
| 4 | C2-C3-N4-H12 -62°; C2-C3-C5-C6 180°; C3-C5-C6-C7 174°; C5-C6-C7-O8 62°; C6-C7-O8-H20 -180° | 0.047 |
| 5 | C2-C3-N4-H12 -177°; C2-C3-C5-C6 55°; C3-C5-C6-C7 -177°; C5-C6-C7-O8 61°; C6-C7-O8-H20 178° | 0.076 |